## Reaction energies, calculated (isolated molecules, 298.15 K, ±0.7 kcal/mol)

reaction	type	reaction enthalpy (kcal/mol)	ΔG (kcal/mol)	log10 K
COC(=O)C1CCN(OC)C1 + C ⇌ COC=O + CON1CCC(C)C1	exchange of groups with methane	9.9	7.6	-5.6
COC(=O)C1CCN(SC)C1 + ClCl ⇌ COC(=O)C1(Cl)CCN(SC)C1 + Cl	chlorination of a saturated carbon	-28.0	-27.2	19.9
COC(=O)C1CCN(c2ccccc2)C1 + O ⇌ CO + O=C(O)C1CCN(c2ccccc2)C1	hydrolysis of the C(=O)-O bond	5.5	3.9	-2.9
COC(=O)C1CCNC1 + ClCl ⇌ COC(=O)C1(Cl)CCNC1 + Cl	chlorination of a saturated carbon	-28.5	-28.1	20.6
COC(=O)N1CCC(Br)C1 ⇌ COC(=O)N1CC=CC1 + Br	loss of hydrogen bromide	15.9	4.6	-3.4
COC(=O)N1CCC(C#N)C1 + O ⇌ CO + N#CC1CCN(C(=O)O)C1	hydrolysis of the C(=O)-O bond	4.3	3.3	-2.4
COC(=O)N1CCC(C(=O)O)C1 + ClCl ⇌ COC(=O)N1CCC(Cl)(C(=O)O)C1 + Cl	chlorination of a saturated carbon	-27.2	-26.5	19.4
COC(=O)N1CCC(C(C)=O)C1 + C#N ⇌ COC(=O)N1CCC(C(C)(O)C#N)C1	addition of hydrogen cyanide to the carbonyl group	-11.2	0.3	-0.2
COC(=O)N1CCC(C(C)C)C1 + ClCl ⇌ COC(=O)N1CCC(C(C)C)C1Cl + Cl	chlorination of a saturated carbon	-33.3	-32.5	23.8
COC(=O)N1CCC(C(N)=O)C1 + ClCl ⇌ COC(=O)N1CCC(C(N)=O)C1Cl + Cl	chlorination of a saturated carbon	-32.2	-31.2	22.8
COC(=O)N1CCC(C=O)C1 + ClCl ⇌ COC(=O)N1CC(Cl)C(C=O)C1 + Cl	chlorination of a saturated carbon	-29.4	-28.7	21.0
COC(=O)N1CCC(Cl)C1 ⇌ COC(=O)N1C=CCC1 + Cl	loss of hydrogen chloride	12.7	1.0	-0.7